Calculated deprotonation enthalpies (gas phase, 298.15 K, machine-learned potential, ±0.02 eV)

NC(O)CCC(=O)O

| ion formed | atom | deprotonation enthalpy (eV) |
| --- | --- | --- |
| NC(O)CCC(=O)[O-] | O | 14.475 |
| NC(O)C[CH-]C(=O)O | C | 15.478 |

C=Cc1cc(CO)n[nH]1

| ion formed | atom | deprotonation enthalpy (eV) |
| --- | --- | --- |
| C=Cc1cc(CO)n[n-]1 | N | 14.838 |
| C=Cc1cc(C[O-])n[nH]1 | O | 16.179 |